Geometry, computed (gas phase, Å, at the energy minimum)

**OCC/C(=C/[C@@H]1CN[C@@H](/C=N/O)S1)c1[nH]cc2c1CCCCC2, C17H25N3O2S**

Rotational constants (GHz): 0.257, 0.189, 0.131

48
OCC/C(=C/[C@@H]1CN[C@@H](/C=N/O)S1)c1[nH]cc2c1CCCCC2 C17H25N3O2S
C 0.11 -0.42 -2.03
H 0.79 3.16 0.78
C 0.91 1.08 0.53
H -0.08 0.46 -3.98
H -1.68 -1.94 -3.46
N -3.76 -2.14 -2.63
H -0.72 -1.47 5.11
H -4.94 -3.55 -2.35
C 1.36 0.37 -1.79
C 0.42 0.03 1.29
H -1.88 -0.64 3.04
H 0.20 -1.43 -1.62
N -1.57 -0.96 -3.70
H 1.57 4.85 -1.17
H 0.75 -0.67 4.58
O -4.95 -2.63 -2.08
C 0.19 -2.39 3.41
H 3.72 1.43 -1.30
C 0.64 -1.42 1.05
S -1.41 0.33 -1.33
H -1.41 0.61 4.18
C -0.28 0.61 2.39
H -0.55 2.76 2.90
C -1.01 -0.12 3.47
C 2.94 1.96 -0.75
H 2.07 -1.68 2.64
H 1.35 -1.53 0.23
H 2.05 0.37 -2.62
H 0.61 -3.14 4.09
H 2.28 3.12 -2.43
H -2.70 0.75 -3.33
H 1.50 -3.17 1.92
N 0.58 2.25 1.16
C -0.17 -1.15 4.22
C 2.72 3.29 -1.45
C 1.70 1.09 -0.70
C -0.16 1.98 2.28
C -2.41 -0.18 -2.84
H 3.67 3.81 -1.57
C 1.18 -2.19 2.26
H 3.31 2.14 0.26
H -4.38 -0.36 -1.81
H -0.73 -2.83 3.00
C -0.20 -0.53 -3.53
H -0.30 -1.90 0.72
C -3.63 -0.90 -2.38
H 0.48 -1.23 -4.02
O 1.84 4.09 -0.66

**OCC/C(=C/[C@@H]1CN[C@H](/C=N/O)S1)c1[nH]cc2c1CCCCC2, C17H25N3O2S**

Rotational constants (GHz): 0.310, 0.145, 0.109

48
OCC/C(=C/[C@@H]1CN[C@H](/C=N/O)S1)c1[nH]cc2c1CCCCC2 C17H25N3O2S
H -1.88 -1.33 -0.67
C 1.37 -0.62 -3.70
C -1.06 -1.40 1.33
H -2.60 2.95 2.30
H 2.84 0.16 -0.05
C -3.70 0.17 2.05
H 0.76 -0.38 -4.57
H -1.69 -2.95 -0.01
C 1.77 0.28 0.07
H -4.03 -0.00 -0.06
C -1.15 0.08 1.54
N 0.79 -1.72 -2.96
H -1.29 -1.92 2.26
H 2.23 -1.82 -1.45
H 3.63 3.01 2.60
H 3.48 -1.34 -3.47
C -4.16 -0.62 0.83
O 1.73 3.76 2.30
N -0.65 2.23 1.82
H 1.92 1.24 3.23
C -1.99 -1.93 0.24
H 3.22 0.74 2.14
C 0.95 -0.12 -1.11
H 0.60 -2.27 -0.95
H -3.57 -2.55 1.55
S 1.44 0.86 -2.57
C -0.12 1.01 1.48
N 3.04 -0.73 -5.39
H 2.99 2.96 0.95
C -1.99 2.10 2.05
H -0.22 -1.66 -3.03
H -4.01 -2.51 -0.14
C 2.31 1.35 2.21
H -0.10 3.07 1.85
H -0.11 0.06 -0.91
C 2.74 2.80 2.00
C -2.34 0.78 1.90
H -5.23 -0.81 0.93
H 1.65 3.81 3.26
O 4.38 -1.06 -5.64
C 2.75 -0.94 -4.17
C -3.47 -1.97 0.63
C 1.17 -1.57 -1.56
H 4.47 -0.87 -6.57
H -3.71 -0.49 2.93
H -0.02 -1.66 1.09
C 1.31 0.85 1.20
H -4.41 0.97 2.26

**OCC/C(=C/[C@@H]1CN[C@H](/C=N\O)S1)c1[nH]cc2c1CCCCC2, C17H25N3O2S**

Rotational constants (GHz): 0.364, 0.132, 0.113

48
OCC/C(=C/[C@@H]1CN[C@H](/C=N\O)S1)c1[nH]cc2c1CCCCC2 C17H25N3O2S
C 3.26 -0.32 -2.07
C -2.59 3.03 -1.69
H 0.81 0.47 2.09
H 1.27 -3.97 2.55
H -1.28 1.94 -2.76
H -0.99 1.31 0.87
C 0.57 1.70 -0.56
O 2.39 -0.45 -3.19
H 2.32 0.41 -3.62
O -3.81 5.36 -1.43
C 0.36 -2.51 3.86
C 0.35 -0.51 2.22
H -3.62 2.93 -1.36
H 0.88 -2.84 4.76
H -4.18 6.25 -1.49
C 0.83 -0.73 -0.30
H 3.26 -1.30 -1.60
C 2.79 0.73 -1.08
C -1.80 0.92 -1.11
H -0.11 -4.56 3.47
H -1.82 4.01 -3.54
C 0.36 -1.22 0.91
H -0.05 -3.72 -1.23
H 1.23 -0.59 4.17
H 2.08 -1.55 2.97
H -0.65 -2.22 4.16
C 1.34 0.61 -0.66
H -2.73 0.67 -0.59
N -2.13 1.78 -2.23
C -0.08 -2.56 0.67
C -2.46 4.14 -2.67
C 1.09 -1.27 3.33
N -3.03 5.28 -2.59
H 3.43 0.64 -0.19
N 0.70 -1.72 -1.24
H -0.85 -4.45 1.22
H 4.27 -0.10 -2.40
C -0.88 1.70 -0.14
C 0.14 -2.83 -0.66
H -1.33 0.00 -1.45
C -0.65 -3.49 1.70
H 2.95 1.73 -1.49
H 1.00 2.66 -0.80
S -1.58 3.38 -0.14
H 0.96 -1.61 -2.20
H -1.61 -3.11 2.06
H -0.68 -0.33 2.55
C 0.27 -3.70 2.90

**OCC/C(=N\c1ccccc1OC(F)(F)F)n1nc2c(n1)CC2, C14H13F3N4O2**

Rotational constants (GHz): 0.425, 0.165, 0.155

36
OCC/C(=N\c1ccccc1OC(F)(F)F)n1nc2c(n1)CC2 C14H13F3N4O2
C 1.23 -2.43 0.02
F -1.08 -2.58 1.44
O -0.05 -2.44 -0.53
H 4.01 -4.33 0.20
C -2.72 3.86 1.93
C 0.64 0.39 -1.50
C -2.76 4.33 0.40
O -1.01 1.10 -3.18
N -1.02 2.41 -0.61
C -1.01 -3.05 0.20
H -1.40 -0.34 -1.73
C 2.06 -3.53 -0.16
N -0.54 1.55 0.33
F -2.16 -2.85 -0.41
H -2.30 4.59 2.61
H 1.04 1.34 -1.86
C -1.75 2.78 1.45
H 4.82 -2.31 1.39
F -0.81 -4.37 0.29
H -2.36 5.33 0.23
H 1.42 -0.36 -1.61
H -0.32 -0.78 -3.04
C -0.59 0.03 -2.37
C 3.36 -3.49 0.33
C -1.79 3.19 0.14
H -3.67 3.49 2.30
N 0.82 -0.19 0.92
H 3.30 -0.38 1.71
C 1.67 -1.27 0.67
H -3.73 4.23 -0.07
H -1.17 1.83 -2.57
H 1.68 -4.39 -0.68
C 2.97 -1.26 1.18
N -0.96 1.73 1.61
C 0.36 0.51 -0.03
C 3.81 -2.35 1.00

**OCC[C@@H](/C(=N/OC(F)(F)F)B(O)O)c1nc(Cl)no1, C7H8BClF3N3O5**

Rotational constants (GHz): 0.432, 0.180, 0.153

28
OCC[C@@H](/C(=N/OC(F)(F)F)B(O)O)c1nc(Cl)no1 C7H8BClF3N3O5
H -0.32 1.74 -0.67
C 0.14 1.11 0.10
H 1.04 -1.80 2.48
N -1.51 1.21 1.98
H 1.91 2.32 0.02
B 0.11 -1.47 0.82
H 3.25 0.97 -1.39
N -1.05 -0.37 -1.23
N -0.43 2.73 3.28
F -3.26 -1.00 -2.59
O 2.23 -0.79 -1.02
H 2.13 0.81 0.89
C -0.40 1.57 1.41
F -2.51 -3.00 -2.84
H -0.67 -2.94 -0.17
C 1.66 1.26 0.02
C -0.34 -0.30 -0.16
H 2.43 -1.23 -1.85
O -1.46 -1.72 -1.49
C -1.47 1.96 3.13
O -0.16 -2.78 0.63
H 1.63 0.88 -2.11
C -2.17 -1.74 -2.65
F -1.44 -1.34 -3.68
O 0.30 2.47 2.11
O 0.79 -1.06 1.92
Cl -2.69 1.89 4.30
C 2.23 0.62 -1.23

**OCC[C@@](CO)(OB(O)c1cscn1)OC(F)(F)F, C8H11BF3NO5S**

Rotational constants (GHz): 0.512, 0.198, 0.174

30
OCC[C@@](CO)(OB(O)c1cscn1)OC(F)(F)F C8H11BF3NO5S
N -1.87 -0.40 -3.64
C 1.07 -1.26 0.84
C -1.05 0.30 -2.76
C 1.64 -1.67 2.18
O -0.03 0.41 -0.48
F -2.86 0.13 2.38
C 1.07 1.23 1.42
C -0.54 1.46 -3.27
F -2.09 1.53 0.93
H 1.89 -2.73 2.15
H 1.88 -1.18 0.11
H 2.90 0.71 1.27
H -2.54 -0.13 -5.61
B -0.83 -0.29 -1.34
H 0.38 -2.03 0.49
S -1.07 1.70 -4.88
H 3.15 -1.12 3.30
C 0.30 0.05 0.83
H 0.52 2.14 1.22
O 2.82 -0.91 2.43
C -1.76 0.72 1.94
H 0.11 2.16 -2.78
O -0.89 -0.24 1.60
F -1.31 1.51 2.93
O -1.41 -1.47 -1.01
O 2.34 1.36 0.83
H 1.15 1.10 2.50
H 0.90 -1.51 2.97
C -1.96 0.23 -4.78
H -1.93 -1.79 -1.76